Vibrations, calculated (isolated molecules, harmonic):

C#CCC[C@@](N)(C#N)[C@H]1CO1, C8H10N2O:

Vibrational wavenumbers, cm⁻¹: 35, 89, 113, 142, 150, 188, 233, 292, 308, 337, 342, 396, 427, 470, 540, 570, 638, 650, 661, 716, 819, 860, 872, 915, 924, 967, 975, 1043, 1091, 1106, 1119, 1168, 1181, 1215, 1248, 1274, 1307, 1337, 1381, 1398, 1443, 1476, 1484, 1521, 1651, 2175, 2272, 3049, 3053, 3093, 3112, 3128, 3138, 3234, 3461, 3508, 3600
Zero-point energy: 4.581 eV
Entropy at 298.15 K (vibrations below 60 cm^-1 counted as 60): 435.2 J/(mol K)
Rotational constants (GHz): 1.793, 0.765, 0.670

C#CCC[C@@](N)(C#N)OC, C7H10N2O:

Vibrational wavenumbers, cm⁻¹: 54, 92, 98, 115, 154, 177, 216, 248, 292, 329, 336, 402, 429, 465, 490, 599, 645, 654, 663, 721, 771, 792, 916, 964, 1040, 1074, 1090, 1125, 1184, 1188, 1224, 1233, 1312, 1321, 1370, 1405, 1480, 1481, 1496, 1508, 1519, 1659, 2178, 2288, 3020, 3051, 3065, 3088, 3106, 3132, 3157, 3465, 3521, 3620
Zero-point energy: 4.403 eV
Entropy at 298.15 K (vibrations below 60 cm^-1 counted as 60): 437.2 J/(mol K)
Rotational constants (GHz): 2.211, 0.751, 0.703

C#CCC[C@@](N)(C#N)S(C)(=O)=O, C7H10N2O2S:

Vibrational wavenumbers, cm⁻¹: 44, 64, 80, 95, 129, 166, 190, 197, 230, 268, 287, 306, 326, 340, 352, 415, 452, 486, 501, 547, 593, 650, 659, 712, 776, 790, 847, 902, 971, 974, 986, 1019, 1063, 1069, 1165, 1183, 1257, 1301, 1322, 1353, 1368, 1386, 1397, 1461, 1462, 1487, 1500, 1668, 2180, 2290, 3055, 3064, 3069, 3105, 3126, 3168, 3184, 3464, 3489, 3579
Zero-point energy: 4.561 eV
Entropy at 298.15 K (vibrations below 60 cm^-1 counted as 60): 483.5 J/(mol K)
Rotational constants (GHz): 1.330, 0.529, 0.476

C#CCC[C@@](N)(S)C#N, C6H8N2S:

Vibrational wavenumbers, cm⁻¹: 54, 90, 110, 157, 173, 233, 252, 284, 293, 330, 364, 400, 478, 494, 592, 648, 657, 703, 780, 836, 858, 909, 980, 1009, 1065, 1072, 1160, 1248, 1298, 1321, 1370, 1396, 1486, 1499, 1662, 2179, 2288, 2700, 3051, 3061, 3102, 3121, 3465, 3502, 3593
Zero-point energy: 3.491 eV
Entropy at 298.15 K (vibrations below 60 cm^-1 counted as 60): 423.2 J/(mol K)
Rotational constants (GHz): 2.141, 0.779, 0.686

C=C(C)[C@@](N)(C#N)CC(C)=O, C8H12N2O:

Vibrational wavenumbers, cm⁻¹: 42, 54, 94, 125, 137, 160, 184, 191, 254, 295, 324, 355, 402, 434, 447, 483, 522, 563, 583, 617, 744, 748, 821, 859, 911, 943, 947, 986, 994, 1015, 1034, 1074, 1125, 1173, 1205, 1267, 1294, 1331, 1388, 1405, 1414, 1446, 1458, 1473, 1486, 1491, 1510, 1651, 1700, 1778, 2278, 3041, 3043, 3050, 3099, 3110, 3115, 3141, 3154, 3167, 3246, 3492, 3581
Zero-point energy: 5.173 eV
Entropy at 298.15 K (vibrations below 60 cm^-1 counted as 60): 458.7 J/(mol K)
Rotational constants (GHz): 1.624, 0.814, 0.690

C=C(C)[C@@](N)(C#N)CCOC, C8H14N2O:

Vibrational wavenumbers, cm⁻¹: 38, 57, 93, 132, 142, 162, 188, 224, 239, 263, 313, 320, 365, 376, 422, 445, 521, 540, 586, 613, 667, 742, 846, 891, 919, 928, 966, 984, 1006, 1039, 1071, 1081, 1142, 1171, 1188, 1192, 1233, 1262, 1276, 1309, 1353, 1406, 1418, 1434, 1454, 1475, 1484, 1495, 1501, 1508, 1513, 1530, 1664, 1705, 2265, 2991, 3005, 3028, 3036, 3063, 3065, 3100, 3120, 3135, 3146, 3163, 3253, 3497, 3592
Zero-point energy: 5.849 eV
Entropy at 298.15 K (vibrations below 60 cm^-1 counted as 60): 462.6 J/(mol K)
Rotational constants (GHz): 1.904, 0.676, 0.619